Computed isomers (isolated molecules, 298.15 K)

**C3H6BNO4 (±0.008 eV)**

| isomer | enthalpy above the lowest of these (eV) |
| --- | --- |
| O=C1N[C@H](B(O)O)[C@@H]1O | 0.000 |
| O=C1N[C@H](B(O)O)[C@H]1O | 0.096 |

**C14H21N5OS2 (±0.014 eV)**

| isomer | enthalpy above the lowest of these (eV) |
| --- | --- |
| O=C(c1ccnnn1)[C@]1(CS[C@H]2CCCN2)CCNCSC1 | 0.000 |
| O=C(c1ccnnn1)[C@]1(CS[C@@H]2CCCN2)CCNCSC1 | 0.060 |

**C12H13FO (±0.03 eV)**

| isomer | enthalpy above the lowest of these (eV) |
| --- | --- |
| O=C1CC[C@H](F)C[C@H]1c1ccccc1 | 0.000 |
| C[C@H]1CC[C@H](c2ccc(F)cc2)C1=O | 0.119 |
| OCC1=CCC[C@H]1c1ccc(F)cc1 | 0.830 |
| CC(=O)C[C@H]1C[C@H]1c1ccc(F)cc1 | 0.987 |
| C=C(C)C/C(O)=C/c1ccc(F)cc1 | 1.027 |
| FC[C@H]1CCC=C1Oc1ccccc1 | 1.080 |
| C=C(/C=C/CCO)c1ccc(F)cc1 | 1.343 |
| O/C(=C\c1ccc(F)cc1)CC1CC1 | 1.483 |
| C=CCCO/C=C\c1ccc(F)cc1 | 1.770 |
| COc1ccc(/C=C(\F)C2CC2)cc1 | 1.942 |
| C=CCO[C@H](C=C)c1ccc(F)cc1 | 2.001 |
| FC[C@H]1C[C@@H]1/C=C\Oc1ccccc1 | 2.072 |

**C12H15N3OS (±0.012 eV)**

| isomer | enthalpy above the lowest of these (eV) |
| --- | --- |
| C(=C\[C@]12COC[C@H]1CSCN2)/c1cccnn1 | 0.000 |
| C(=C\[C@]12COC[C@@H]1CSCN2)/c1cccnn1 | 0.193 |
| C(=C/[C@]12COC[C@H]1CSCN2)/c1cccnn1 | 0.235 |
| C(=C/[C@]12COC[C@@H]1CSCN2)/c1cccnn1 | 0.321 |

**C12H10O3 (±0.011 eV)**

| isomer | enthalpy above the lowest of these (eV) |
| --- | --- |
| C=C/C=C(\Oc1ccccc1)C(=O)C=O | 0.000 |
| C=C/C=C(/Oc1ccccc1)C(=O)C=O | 0.122 |

**C9H8O3 (±0.02 eV)**

| isomer | enthalpy above the lowest of these (eV) |
| --- | --- |
| CC(=O)c1ccccc1C(=O)O | 0.000 |
| O=CCOc1cccc(C=O)c1 | 1.539 |
| C#C/C(=C\C=C)C(=O)CC(=O)O | 2.685 |
| C#CCc1ccc(OC(C)=O)o1 | 2.799 |
| C#CCC(=O)OC(=O)CC#CC | 3.622 |

**C8H10O5 (±0.02 eV)**

| isomer | enthalpy above the lowest of these (eV) |
| --- | --- |
| CC(=O)O[C@H]1C[C@@H](C(C)=O)C(=O)O1 | 0.000 |
| COC(=O)/C=C/C(=O)CCC(=O)O | 0.588 |
| COC(=O)CC(=O)/C=C/CC(=O)O | 0.672 |
| COC(=O)CC(O)(O)c1ccco1 | 1.049 |
| C=C[C@H](O/C=C\CC(=O)O)C(=O)O | 1.366 |
| C#CCCOC(=O)OCC(=O)OC | 2.272 |

**C6H7F6NO2 (±0.011 eV)**

| isomer | enthalpy above the lowest of these (eV) |
| --- | --- |
| FC(F)(F)O[C@@H]1CCN[C@@H]1OC(F)(F)F | 0.000 |
| FC(F)(F)O[C@H]1CCN[C@@H]1OC(F)(F)F | 0.001 |